Reaction enthalpies from bond strengths, calculated (isolated molecules, 298.15 K, bond dissociation enthalpies in kcal/mol, from a machine-learned potential, ±0.4 kcal/mol):

C#CC + O -> C#CCO + [H][H]
Broken: C-H in C#CC 91.5, O-H in O 118.6
Formed: C-O in C#CCO 80.6, H-H in [H][H] 104.1
ΔH = 210.1 - 184.7 = 25.4 kcal/mol

C#CC#C + F -> C#CF + C#C
Broken: C-C in C#CC#C 161.6, F-H in F 136.3
Formed: C-F in C#CF 129.6, C-H in C#C 133.2
ΔH = 297.9 - 262.8 = 35.1 kcal/mol

C#CC(=O)O + CCl -> CC#CC(=O)O + Cl
Broken: C-H in C#CC(=O)O 133.9, C-Cl in CCl 83.6
Formed: C-C in CC#CC(=O)O 128.3, H-Cl in Cl 103.0
ΔH = 217.5 - 231.3 = -13.8 kcal/mol

C#CC(C)(C)C + N -> C#CN + CC(C)C
Broken: C-C in C#CC(C)(C)C 122.1, N-H in N 107.2
Formed: C-N in C#CN 120.8, C-H in CC(C)C 96.8
ΔH = 229.3 - 217.6 = 11.7 kcal/mol